## Conformers, calculated (isolated molecules, atoms numbered as in the SMILES, hydrogens last, ±0.1 kcal/mol)

### NC(=O)[C@@H]1C(=O)NC(=O)[C@@H]1Oc1ccccc1

| conformer | shape | relative energy (kcal/mol) |
| --- | --- | --- |
| 1 | H18-N1-C2-O3 173°; N1-C2-C4-C5 -10°; C8-C10-O11-C12 97°; C10-O11-C12-C13 152°; hydrogen bond N1-H···O6 2.04 Å | 0.00 |
| 2 | H18-N1-C2-O3 2°; N1-C2-C4-C5 -13°; C8-C10-O11-C12 103°; C10-O11-C12-C13 69°; hydrogen bond N1-H···O6 2.04 Å | 0.41 |
| 3 | H18-N1-C2-O3 164°; N1-C2-C4-C5 -146°; C8-C10-O11-C12 168°; C10-O11-C12-C13 176° | 2.43 |

### NC(=O)[C@@H]1C(=O)NC(=O)[C@H]1Oc1ccccc1

| conformer | shape | relative energy (kcal/mol) |
| --- | --- | --- |
| 1 | H18-N1-C2-O3 -166°; N1-C2-C4-C5 -52°; C8-C10-O11-C12 -171°; C10-O11-C12-C13 5°; hydrogen bond N1-H···O6 2.14 Å | 0.00 |
| 2 | H18-N1-C2-O3 -9°; N1-C2-C4-C5 -51°; C8-C10-O11-C12 -94°; C10-O11-C12-C13 -158°; hydrogen bond N1-H···O6 2.12 Å | 0.68 |

### N=CC1CC1

| conformer | shape | relative energy (kcal/mol) |
| --- | --- | --- |
| 1 | N1-C2-C3-C4 -146° | 0.00 |
| 2 | N1-C2-C3-C4 36° | 1.95 |
| 3 | N1-C2-C3-C4 74° | 2.08 |

### CO[C@@H](NC(=O)c1ccccc1)C(C)C

| conformer | shape | relative energy (kcal/mol) |
| --- | --- | --- |
| 1 | C1-O2-C3-N4 69°; O2-C3-N4-C5 -104°; C3-N4-C5-O6 -4°; N4-C5-C7-C8 -159°; O2-C3-C13-C14 179° | 0.00 |
| 2 | C1-O2-C3-N4 69°; O2-C3-N4-C5 -108°; C3-N4-C5-O6 -4°; N4-C5-C7-C8 -27°; O2-C3-C13-C14 178° | 0.09 |
| 3 | C1-O2-C3-N4 70°; O2-C3-N4-C5 -107°; C3-N4-C5-O6 -5°; N4-C5-C7-C8 154°; O2-C3-C13-C14 64° | 0.45 |
| 4 | C1-O2-C3-N4 166°; O2-C3-N4-C5 -120°; C3-N4-C5-O6 -9°; N4-C5-C7-C8 21°; O2-C3-C13-C14 -58° | 2.92 |